Calculated enthalpies of homolysis (gas phase, 298.15 K, ±0.6 kcal/mol)

CC#Cc1cc(=O)c2ccccc2o1

{"bond": "C-C", "radicals_formed": "[CH3] + [C]#Cc1cc(=O)c2ccccc2o1", "enthalpy_of_homolysis_kcal_per_mol": 126.4}
{"bond": "C-C", "radicals_formed": "[C]#CC + O=c1c[c]oc2ccccc12", "enthalpy_of_homolysis_kcal_per_mol": 138.6}
{"bond": "C-H", "radicals_formed": "[CH2]C#Cc1cc(=O)c2ccccc2o1 + [H]", "enthalpy_of_homolysis_kcal_per_mol": 88.8}
{"bond": "C-H", "radicals_formed": "CC#Cc1[c]c(=O)c2ccccc2o1 + [H]", "enthalpy_of_homolysis_kcal_per_mol": 117.1}
{"bond": "C-H", "radicals_formed": "CC#Cc1cc(=O)c2[c]cccc2o1 + [H]", "enthalpy_of_homolysis_kcal_per_mol": 115.4}
{"bond": "C-H", "radicals_formed": "CC#Cc1cc(=O)c2c[c]ccc2o1 + [H]", "enthalpy_of_homolysis_kcal_per_mol": 113.5}
{"bond": "C-H", "radicals_formed": "CC#Cc1cc(=O)c2cc[c]cc2o1 + [H]", "enthalpy_of_homolysis_kcal_per_mol": 113.0}
{"bond": "C-H", "radicals_formed": "CC#Cc1cc(=O)c2ccc[c]c2o1 + [H]", "enthalpy_of_homolysis_kcal_per_mol": 115.2}

C#Cc1cc(Cc2ccccc2)ccn1

{"bond": "C-C", "radicals_formed": "[C]#C + [c]1cc(Cc2ccccc2)ccn1", "enthalpy_of_homolysis_kcal_per_mol": 133.1}
{"bond": "C-C", "radicals_formed": "C#Cc1c[c]ccn1 + [CH2]c1ccccc1", "enthalpy_of_homolysis_kcal_per_mol": 91.1}
{"bond": "C-C", "radicals_formed": "C#Cc1cc([CH2])ccn1 + [c]1ccccc1", "enthalpy_of_homolysis_kcal_per_mol": 91.6}
{"bond": "C-H", "radicals_formed": "[C]#Cc1cc(Cc2ccccc2)ccn1 + [H]", "enthalpy_of_homolysis_kcal_per_mol": 132.2}
{"bond": "C-H", "radicals_formed": "C#Cc1[c]c(Cc2ccccc2)ccn1 + [H]", "enthalpy_of_homolysis_kcal_per_mol": 113.7}
{"bond": "C-H", "radicals_formed": "C#Cc1cc([CH]c2ccccc2)ccn1 + [H]", "enthalpy_of_homolysis_kcal_per_mol": 83.6}
{"bond": "C-H", "radicals_formed": "C#Cc1cc(Cc2[c]cccc2)ccn1 + [H]", "enthalpy_of_homolysis_kcal_per_mol": 112.7}
{"bond": "C-H", "radicals_formed": "C#Cc1cc(Cc2c[c]ccc2)ccn1 + [H]", "enthalpy_of_homolysis_kcal_per_mol": 112.7}
{"bond": "C-H", "radicals_formed": "C#Cc1cc(Cc2cc[c]cc2)ccn1 + [H]", "enthalpy_of_homolysis_kcal_per_mol": 113.0}
{"bond": "C-H", "radicals_formed": "C#Cc1cc(Cc2ccccc2)[c]cn1 + [H]", "enthalpy_of_homolysis_kcal_per_mol": 113.6}
{"bond": "C-H", "radicals_formed": "C#Cc1cc(Cc2ccccc2)c[c]n1 + [H]", "enthalpy_of_homolysis_kcal_per_mol": 107.3}

CCC1CC(=O)N(Br)C1

{"bond": "C-C", "radicals_formed": "[CH3] + [CH2]C1CC(=O)N(Br)C1", "enthalpy_of_homolysis_kcal_per_mol": 90.0}
{"bond": "C-C", "radicals_formed": "[CH2]C + O=C1C[CH]CN1Br", "enthalpy_of_homolysis_kcal_per_mol": 88.2}
{"bond": "Br-N", "radicals_formed": "CCC1C[N]C(=O)C1 + [Br]", "enthalpy_of_homolysis_kcal_per_mol": 54.7}
{"bond": "C-H", "radicals_formed": "[CH2]CC1CC(=O)N(Br)C1 + [H]", "enthalpy_of_homolysis_kcal_per_mol": 101.6}
{"bond": "C-H", "radicals_formed": "C[CH]C1CC(=O)N(Br)C1 + [H]", "enthalpy_of_homolysis_kcal_per_mol": 99.1}
{"bond": "C-H", "radicals_formed": "CC[C]1CC(=O)N(Br)C1 + [H]", "enthalpy_of_homolysis_kcal_per_mol": 97.3}
{"bond": "C-H", "radicals_formed": "CCC1[CH]C(=O)N(Br)C1 + [H]", "enthalpy_of_homolysis_kcal_per_mol": 95.4}
{"bond": "C-H", "radicals_formed": "CCC1[CH]N(Br)C(=O)C1 + [H]", "enthalpy_of_homolysis_kcal_per_mol": 94.8}